Windmill cut from calcium oxide, Ca19O19, heated, 1.5 ps at each temperature, calculated

temperature (K)  bonds left from before heating  pieces  outcome
300              100%                            1       bends but holds
700              97%                             1       bends but holds
1100             93%                             1       bends but holds
1600             83%                             1       rearranges
2200             77%                             1       rearranges